**Calculated reaction thermochemistry (gas phase, 298.15 K, ±0.8 kcal/mol)**

{"reaction": "CC(=O)OCNC(=O)C(S)CN(C)C + C → CC(=O)OCNC(=O)CS + CCN(C)C", "reaction_enthalpy_kcal_per_mol": 7.2}
{"reaction": "CC(=O)OCNC(=O)C(S)CN(C)C + O → CC(=O)O + CN(C)CC(S)C(=O)NCO", "reaction_enthalpy_kcal_per_mol": 3.9}
{"reaction": "CC(=O)OCNC(=O)C(S)CN(C)C + ClCl → CC(=O)OC(Cl)NC(=O)C(S)CN(C)C + Cl", "reaction_enthalpy_kcal_per_mol": -26.7}
{"reaction": "CC(=O)OCNC(=O)C(S)CN(C)C + ClCl → CN(C)CC(S)C(=O)NCOC(=O)CCl + Cl", "reaction_enthalpy_kcal_per_mol": -20.8}
{"reaction": "CC(=O)OCNC(=O)C(S)CN(C)C + O → CC(=O)OCN + CN(C)CC(S)C(=O)O", "reaction_enthalpy_kcal_per_mol": 6.7}
{"reaction": "CC(C(=O)NCC#N)c1ccccc1 + O → CC(C(=O)NCC(N)=O)c1ccccc1", "reaction_enthalpy_kcal_per_mol": -22.3}
{"reaction": "CC(C(=O)NCC#N)c1ccccc1 + C → CC + N#CCNC(=O)Cc1ccccc1", "reaction_enthalpy_kcal_per_mol": 3.8}
{"reaction": "CC(C(=O)NCC#N)c1ccccc1 + O[N+](=O)[O-] → CC(C(=O)NCC#N)c1ccc([N+](=O)[O-])cc1 + O", "reaction_enthalpy_kcal_per_mol": -29.6}
{"reaction": "CC(C(=O)NCC#N)c1ccccc1 + O[N+](=O)[O-] → CC(C(=O)NCC#N)c1ccccc1[N+](=O)[O-] + O", "reaction_enthalpy_kcal_per_mol": -29.6}
{"reaction": "CC(C(=O)NCC#N)c1ccccc1 + ClCl → CC(C(=O)NCC#N)c1ccccc1Cl + Cl", "reaction_enthalpy_kcal_per_mol": -29.5}
{"reaction": "CC(C(=O)NCC#N)c1ccccc1 + ClCl → CC(C(=O)NCC#N)c1ccc(Cl)cc1 + Cl", "reaction_enthalpy_kcal_per_mol": -29.0}
{"reaction": "CC(C(=O)NCC#N)c1ccccc1 + O → CC(C(=O)O)c1ccccc1 + N#CCN", "reaction_enthalpy_kcal_per_mol": 4.9}
{"reaction": "CC(C(=O)NCC#N)c1ccccc1 + C → C#N + CCNC(=O)C(C)c1ccccc1", "reaction_enthalpy_kcal_per_mol": 5.4}
{"reaction": "CC(C)(C)C(CC(F)(F)F)C(=O)NCCO → CC(C)(C)C(CC(F)(F)F)C(=O)NCC=O + [H][H]", "reaction_enthalpy_kcal_per_mol": 18.2}
{"reaction": "CC(C)(C)C(CC(F)(F)F)C(=O)NCCO + ClCl → CC(C)(C)C(CC(F)(F)F)C(=O)NCC(O)Cl + Cl", "reaction_enthalpy_kcal_per_mol": -34.9}
{"reaction": "CC(C)(C)C(CC(F)(F)F)C(=O)NCCO → C=CNC(=O)C(CC(F)(F)F)C(C)(C)C + O", "reaction_enthalpy_kcal_per_mol": 7.3}
{"reaction": "CC(C)(C)C(CC(F)(F)F)C(=O)NCCO + O → CC(C)(C)C(CC(F)(F)F)C(=O)O + NCCO", "reaction_enthalpy_kcal_per_mol": 7.2}
{"reaction": "CC(C)(C)C(CC(F)(F)F)C(=O)NCCO + C → CC(C)(C)C + O=C(CCC(F)(F)F)NCCO", "reaction_enthalpy_kcal_per_mol": 2.5}
{"reaction": "CC(C)(C)C(CC(F)(F)F)C(=O)NCCO + C → CC(C)C + CC(CC(F)(F)F)C(=O)NCCO", "reaction_enthalpy_kcal_per_mol": 3.9}
{"reaction": "CC(C)(C)C(CC(F)(F)F)C(=O)NCCO + ClCl → CC(C)(C)C(C(=O)NCCO)C(Cl)C(F)(F)F + Cl", "reaction_enthalpy_kcal_per_mol": -20.1}
{"reaction": "CC(C)(C)C(C[N+](=O)[O-])C(=O)NCC=O + [H][H] → CC(C)(C)C(C[N+](=O)[O-])C(=O)NCCO", "reaction_enthalpy_kcal_per_mol": -18.7}
{"reaction": "CC(C)(C)C(C[N+](=O)[O-])C(=O)NCC=O + C → CC(C)C + CC(C[N+](=O)[O-])C(=O)NCC=O", "reaction_enthalpy_kcal_per_mol": 4.2}
{"reaction": "CC(C)(C)C(C[N+](=O)[O-])C(=O)NCC=O + C#N → CC(C)(C)C(C[N+](=O)[O-])C(=O)NCC(O)C#N", "reaction_enthalpy_kcal_per_mol": -13.9}
{"reaction": "CC(C)(C)C(C[N+](=O)[O-])C(=O)NCC=O + CN → CN=CCNC(=O)C(C[N+](=O)[O-])C(C)(C)C + O", "reaction_enthalpy_kcal_per_mol": -3.2}
{"reaction": "CC(C)(C)C(C[N+](=O)[O-])C(=O)NCC=O + C → CC(=O)NCC=O + CC(C)(C)CC[N+](=O)[O-]", "reaction_enthalpy_kcal_per_mol": 3.3}
{"reaction": "CC(C)(C)C(C[N+](=O)[O-])C(=O)NCC=O + NO → CC(C)(C)C(C[N+](=O)[O-])C(=O)NCC=NO + O", "reaction_enthalpy_kcal_per_mol": -12.2}
{"reaction": "CC(C)(C)C(C[N+](=O)[O-])C(=O)NCC=O + CO → COC(O)CNC(=O)C(C[N+](=O)[O-])C(C)(C)C", "reaction_enthalpy_kcal_per_mol": -13.5}
{"reaction": "CC(C)(C)C(C[N+](=O)[O-])C(=O)NCC=O + 3 [H][H] → CC(C)(C)C(CN)C(=O)NCC=O + 2 O", "reaction_enthalpy_kcal_per_mol": -102.3}
{"reaction": "CC(C)(C)CC(O)C(=O)NCF + ClCl → CC(C)(C)C(Cl)C(O)C(=O)NCF + Cl", "reaction_enthalpy_kcal_per_mol": -29.9}
{"reaction": "CC(C)(C)CC(O)C(=O)NCF + C → CC(C)C + CCC(O)C(=O)NCF", "reaction_enthalpy_kcal_per_mol": 3.3}
{"reaction": "CC(C)(C)CC(O)C(=O)NCF + ClCl → CC(C)(C)CC(O)(Cl)C(=O)NCF + Cl", "reaction_enthalpy_kcal_per_mol": -30.6}
{"reaction": "CC(C)(C)CC(O)C(=O)NCF → CC(C)(C)C=CC(=O)NCF + O", "reaction_enthalpy_kcal_per_mol": 10.1}
{"reaction": "CC(C)(C)CC(O)C(=O)NCF + C → CCC(C)(C)C + O=C(CO)NCF", "reaction_enthalpy_kcal_per_mol": 6.1}
{"reaction": "CC(C)(C)CC(O)C(=O)NCF + O → CC(C)(C)CC(O)C(=O)O + NCF", "reaction_enthalpy_kcal_per_mol": 2.2}
{"reaction": "CC(C)(C)CC(O)C(=O)NCF → CC(C)(C)CC(=O)C(=O)NCF + [H][H]", "reaction_enthalpy_kcal_per_mol": 15.6}
{"reaction": "CC(C)(C)CC(S)C(=O)NCCc1ccccc1 + ClCl → CC(C)(C)C(Cl)C(S)C(=O)NCCc1ccccc1 + Cl", "reaction_enthalpy_kcal_per_mol": -28.8}
{"reaction": "CC(C)(C)CC(S)C(=O)NCCc1ccccc1 + C → CC(S)CC(C)(C)C + O=CNCCc1ccccc1", "reaction_enthalpy_kcal_per_mol": 10.8}
{"reaction": "CC(C)(C)CC(S)C(=O)NCCc1ccccc1 + ClCl → CC(C)(C)CC(S)C(=O)NCC(Cl)c1ccccc1 + Cl", "reaction_enthalpy_kcal_per_mol": -29.4}
{"reaction": "CC(C)(C)CC(S)C(=O)NCCc1ccccc1 + O[N+](=O)[O-] → CC(C)(C)CC(S)C(=O)NCCc1ccc([N+](=O)[O-])cc1 + O", "reaction_enthalpy_kcal_per_mol": -29.8}
{"reaction": "CC(C)(C)CC(S)C(=O)NCCc1ccccc1 + ClCl → CC(C)(C)CC(S)C(=O)NCCc1ccc(Cl)cc1 + Cl", "reaction_enthalpy_kcal_per_mol": -28.4}
{"reaction": "CC(C)(C)CC(S)C(=O)NCCc1ccccc1 + C → CCc1ccccc1 + CNC(=O)C(S)CC(C)(C)C", "reaction_enthalpy_kcal_per_mol": 6.5}
{"reaction": "CC(C)(C)CC(S)C(=O)NCCc1ccccc1 + O → CC(C)(C)CC(S)C(=O)O + NCCc1ccccc1", "reaction_enthalpy_kcal_per_mol": 8.7}
{"reaction": "CC(C)(C)CC(S)C(=O)NCCc1ccccc1 + O[N+](=O)[O-] → CC(C)(C)CC(S)C(=O)NCCc1ccccc1[N+](=O)[O-] + O", "reaction_enthalpy_kcal_per_mol": -28.0}